# Vibrations, computed (isolated molecules, harmonic)

## NCO[C@@H](C(=O)[C@@H]1CCCNCC1)[C@@H]1CCC[C@H]2CCCC[C@H]21, C19H34N2O2

Harmonic vibrations (cm^-1): 28, 30, 34, 40, 44, 65, 76, 109, 121, 135, 156, 162, 181, 191, 220, 241, 266, 268, 286, 307, 309, 321, 339, 360, 368, 376, 396, 403, 454, 470, 496, 511, 523, 540, 577, 599, 642, 705, 734, 757, 763, 773, 815, 834, 845, 850, 854, 864, 883, 895, 903, 908, 922, 936, 952, 962, 969, 976, 997, 1008, 1023, 1035, 1039, 1048, 1061, 1064, 1068, 1072, 1090, 1105, 1110, 1114, 1136, 1139, 1157, 1158, 1181, 1184, 1190, 1194, 1225, 1230, 1236, 1251, 1260, 1265, 1273, 1282, 1288, 1297, 1306, 1317, 1321, 1329, 1344, 1348, 1353, 1356, 1359, 1365, 1374, 1376, 1376, 1380, 1385, 1386, 1391, 1393, 1397, 1400, 1404, 1413, 1417, 1421, 1444, 1477, 1485, 1486, 1487, 1490, 1492, 1496, 1496, 1503, 1506, 1508, 1516, 1518, 1530, 1677, 1772, 2943, 3002, 3007, 3008, 3010, 3014, 3015, 3018, 3021, 3023, 3024, 3028, 3029, 3030, 3031, 3032, 3036, 3042, 3055, 3061, 3065, 3070, 3072, 3073, 3078, 3079, 3080, 3080, 3082, 3090, 3091, 3521, 3522, 3610
Zero-point energy: 14.212 eV
Entropy at 298.15 K (vibrations below 60 cm^-1 counted as 60): 661.0 J/(mol K)
Rotational constants (GHz): 0.357, 0.160, 0.137

## NCO[C@@H](C(=O)[C@@H]1CCCNCC1)[C@H]1CCC[C@H]2CCCC[C@@H]21, C19H34N2O2

Harmonic vibrations (cm^-1): 15, 28, 43, 51, 62, 78, 90, 117, 126, 136, 157, 174, 198, 214, 222, 255, 274, 284, 300, 313, 317, 347, 347, 351, 364, 370, 396, 417, 424, 466, 474, 501, 521, 528, 547, 570, 583, 695, 741, 755, 775, 788, 831, 840, 846, 847, 860, 870, 875, 887, 895, 909, 933, 940, 953, 968, 976, 985, 1007, 1011, 1022, 1033, 1044, 1054, 1058, 1060, 1067, 1079, 1087, 1106, 1113, 1122, 1137, 1138, 1154, 1164, 1167, 1188, 1192, 1194, 1205, 1223, 1239, 1245, 1259, 1261, 1265, 1276, 1291, 1292, 1308, 1314, 1320, 1326, 1336, 1342, 1358, 1359, 1370, 1371, 1375, 1377, 1381, 1382, 1384, 1388, 1389, 1394, 1398, 1399, 1403, 1405, 1411, 1416, 1444, 1479, 1483, 1487, 1490, 1490, 1492, 1493, 1494, 1495, 1503, 1506, 1508, 1516, 1531, 1678, 1763, 2942, 2955, 2972, 3002, 3004, 3007, 3008, 3010, 3012, 3016, 3017, 3019, 3021, 3021, 3021, 3028, 3042, 3055, 3056, 3061, 3064, 3065, 3069, 3070, 3075, 3076, 3077, 3079, 3083, 3092, 3136, 3518, 3524, 3611
Zero-point energy: 14.205 eV
Entropy at 298.15 K (vibrations below 60 cm^-1 counted as 60): 653.6 J/(mol K)
Rotational constants (GHz): 0.321, 0.174, 0.146

## O=C(CCCO)C[C@@H]1CO1, C7H12O3

Harmonic vibrations (cm^-1): 36, 40, 76, 119, 140, 174, 240, 302, 340, 361, 419, 454, 494, 563, 637, 752, 796, 854, 875, 912, 921, 960, 975, 1036, 1060, 1095, 1119, 1130, 1160, 1166, 1181, 1202, 1241, 1258, 1288, 1299, 1312, 1377, 1389, 1410, 1445, 1447, 1456, 1471, 1484, 1529, 1534, 1762, 3013, 3027, 3046, 3062, 3067, 3069, 3096, 3116, 3124, 3147, 3213, 3785
Zero-point energy: 5.087 eV
Entropy at 298.15 K (vibrations below 60 cm^-1 counted as 60): 430.6 J/(mol K)
Rotational constants (GHz): 3.347, 0.625, 0.572

## NN[C@@]1(OC[C@@H](F)C=O)CSC[C@@H]1Br, C7H12BrFN2O2S

Harmonic vibrations (cm^-1): 31, 37, 61, 75, 102, 103, 142, 150, 183, 205, 231, 264, 279, 316, 320, 366, 403, 443, 515, 548, 562, 588, 628, 699, 738, 775, 822, 831, 881, 893, 923, 970, 974, 998, 1055, 1076, 1089, 1100, 1129, 1149, 1164, 1166, 1212, 1225, 1269, 1274, 1288, 1303, 1325, 1338, 1344, 1355, 1399, 1421, 1489, 1493, 1499, 1507, 1681, 1788, 2980, 3040, 3072, 3091, 3092, 3106, 3128, 3150, 3157, 3462, 3474, 3584
Zero-point energy: 5.488 eV
Entropy at 298.15 K (vibrations below 60 cm^-1 counted as 60): 525.7 J/(mol K)
Rotational constants (GHz): 0.508, 0.391, 0.316

## NN[C@@]1(OC[C@H](F)C=O)CSC[C@H]1Br, C7H12BrFN2O2S

Harmonic vibrations (cm^-1): 39, 58, 78, 84, 94, 121, 137, 160, 220, 230, 242, 302, 308, 332, 367, 394, 406, 417, 532, 545, 587, 625, 659, 675, 728, 758, 774, 818, 842, 872, 923, 950, 957, 974, 999, 1030, 1094, 1112, 1131, 1151, 1159, 1176, 1201, 1230, 1260, 1267, 1281, 1297, 1328, 1339, 1343, 1346, 1402, 1418, 1475, 1481, 1511, 1524, 1682, 1789, 2976, 3057, 3076, 3084, 3094, 3116, 3134, 3148, 3150, 3452, 3555, 3567
Zero-point energy: 5.495 eV
Entropy at 298.15 K (vibrations below 60 cm^-1 counted as 60): 516.3 J/(mol K)
Rotational constants (GHz): 0.800, 0.307, 0.261